Geometry and vibrations (calculated, isolated molecules, Å, at the energy minimum):

**C(=C/[C@]12CCNC[C@@H]1CCCN2)/C1CCC1, C14H24N2**

40
C(=C/[C@]12CCNC[C@@H]1CCCN2)/C1CCC1 C14H24N2
H -3.63 0.72 -2.00
C -0.90 0.89 -1.59
H -1.17 -3.47 -0.63
H 3.20 -0.87 0.08
H 0.02 1.48 -1.70
H 1.88 1.10 -0.69
H 3.12 -0.26 1.74
H -1.07 0.36 -2.53
N -3.35 1.14 -1.12
H -2.27 -1.34 -1.33
H -2.97 -2.52 0.73
N 0.22 -1.16 -0.90
H 5.10 1.14 1.11
C 3.12 2.17 0.72
H -0.77 -3.73 1.07
H -1.83 -1.59 1.67
H -1.16 0.61 1.58
C -2.08 1.83 -1.32
C 3.17 0.03 0.69
H 3.12 3.08 0.13
H -1.88 2.41 -0.41
C -0.90 -2.97 0.30
H -2.19 2.54 -2.13
C -0.75 -0.15 -0.48
C 0.41 -2.22 0.09
H 3.07 2.43 1.78
H 1.17 -2.90 -0.29
C -2.10 -0.88 -0.35
H 0.89 1.48 2.17
H 4.56 1.15 -0.57
H 1.11 -0.73 -1.10
C 2.07 1.09 0.38
C -2.02 -2.00 0.68
C -0.38 0.54 0.83
C 0.81 1.06 1.17
C 4.23 1.13 0.46
H -4.19 -0.45 -0.08
C -3.25 0.10 -0.11
H -3.14 0.59 0.87
H 0.76 -1.83 1.05

Frequencies (harmonic, cm-1): 40, 71, 101, 122, 147, 159, 179, 193, 248, 299, 314, 327, 352, 374, 412, 426, 434, 465, 500, 556, 578, 603, 617, 649, 731, 740, 778, 795, 804, 814, 832, 868, 894, 901, 912, 940, 950, 954, 960, 965, 992, 998, 1017, 1024, 1042, 1066, 1075, 1105, 1117, 1127, 1141, 1156, 1175, 1180, 1190, 1205, 1206, 1221, 1238, 1247, 1256, 1266, 1273, 1286, 1287, 1295, 1306, 1324, 1331, 1345, 1358, 1363, 1376, 1383, 1392, 1399, 1409, 1443, 1479, 1481, 1484, 1488, 1490, 1492, 1495, 1499, 1505, 1511, 1517, 1685, 2962, 3000, 3020, 3024, 3031, 3035, 3036, 3053, 3055, 3064, 3065, 3068, 3076, 3076, 3079, 3088, 3092, 3111, 3116, 3119, 3133, 3156, 3502, 3544
Zero-point energy: 964.5 kJ/mol
Entropy at 298.15 K (vibrations below 60 cm^-1 counted as 60): 494.7 J/(mol K)
Rotational constants (GHz): 0.856, 0.376, 0.297

**C(=C/[C@]12CCNC[C@H]1OC2)/[C@H]1CCc2ccccc2C1, C18H23NO**

43
C(=C/[C@]12CCNC[C@H]1OC2)/[C@H]1CCc2ccccc2C1 C18H23NO
C -1.52 -0.21 2.61
H 0.75 -0.35 -5.62
H -1.08 3.31 5.63
C -0.61 2.72 4.85
C -1.39 -1.74 -3.46
H 2.11 -0.45 -3.47
H 1.98 -0.34 2.29
H -2.31 1.46 4.57
H -1.68 0.09 -2.46
C -1.13 -0.83 -2.28
C 0.69 3.00 4.45
H -0.26 0.19 0.31
H -1.28 -1.90 1.30
N -0.98 -1.04 -4.67
H -2.46 -1.96 -3.53
C -0.65 -1.21 1.87
H -0.22 1.61 -1.60
C 1.10 -1.47 -1.24
C -0.72 0.90 3.26
C 1.03 -0.26 -3.51
H -2.12 -0.71 3.38
C 0.46 -0.93 -4.74
O 0.79 1.16 -3.39
H 1.53 1.24 -1.43
H 1.68 -2.24 -1.74
H 1.65 -2.21 0.63
H 1.89 0.99 1.16
H -2.23 0.23 1.91
C -1.30 1.68 4.26
C 1.08 -1.46 0.09
C 0.59 1.17 2.85
H -0.86 -2.70 -3.33
C 1.28 0.34 1.80
H -1.32 -1.53 -5.49
C 1.28 2.23 3.45
C 0.37 -0.51 -2.14
C 0.32 -0.49 0.95
C 0.61 1.00 -1.97
H 2.29 2.44 3.13
H -1.49 -1.28 -1.35
H 0.96 -1.91 -4.81
H 1.25 3.81 4.90
H -0.08 -1.82 2.58

Frequencies (harmonic, cm-1): 20, 24, 42, 80, 91, 128, 141, 173, 189, 210, 262, 282, 324, 341, 358, 368, 387, 408, 437, 457, 469, 495, 512, 556, 590, 595, 619, 647, 714, 717, 742, 753, 758, 777, 803, 834, 858, 868, 885, 907, 919, 933, 938, 966, 969, 993, 997, 998, 1016, 1023, 1036, 1058, 1066, 1076, 1078, 1102, 1109, 1123, 1139, 1163, 1168, 1174, 1180, 1189, 1212, 1214, 1216, 1222, 1253, 1260, 1273, 1282, 1292, 1302, 1309, 1319, 1326, 1338, 1348, 1371, 1373, 1375, 1380, 1394, 1408, 1430, 1444, 1477, 1478, 1483, 1484, 1489, 1492, 1499, 1508, 1521, 1531, 1628, 1654, 1700, 2925, 2926, 2996, 3006, 3014, 3019, 3021, 3036, 3042, 3066, 3069, 3078, 3080, 3090, 3090, 3097, 3123, 3146, 3163, 3166, 3189, 3204, 3548
Zero-point energy: 990.6 kJ/mol
Entropy at 298.15 K (vibrations below 60 cm^-1 counted as 60): 548.2 J/(mol K)
Rotational constants (GHz): 0.849, 0.156, 0.149